Computed electron affinities of radicals (gas phase, 298.15 K, ±0.5 kcal/mol)

radical	anion	electron affinity (kcal/mol)
COOC(C)CC[S]	COOC(C)CC[S-]	49.4